Enthalpies of isomers (calculated, gas phase, 298.15 K, ±2 kJ/mol):

C5H6FNO4

{"isomer": "COC(=O)/C=N/OC(=O)CF", "enthalpy_above_the_lowest_of_these_kj_per_mol": 248}
{"isomer": "CC(=O)O/C=N\\OC(=O)CF", "enthalpy_above_the_lowest_of_these_kj_per_mol": 217}
{"isomer": "C=C[C@H](F)OC(=O)C[N+](=O)[O-]", "enthalpy_above_the_lowest_of_these_kj_per_mol": 377}
{"isomer": "O=C(CCF)C(=O)C[N+](=O)[O-]", "enthalpy_above_the_lowest_of_these_kj_per_mol": 384}
{"isomer": "O=C(/C=C(\\O)CF)C[N+](=O)[O-]", "enthalpy_above_the_lowest_of_these_kj_per_mol": 362}
{"isomer": "NC(=O)CC(=O)OC(=O)CF", "enthalpy_above_the_lowest_of_these_kj_per_mol": 0}
{"isomer": "O=C1OC[C@H](CF)[C@H]1[N+](=O)[O-]", "enthalpy_above_the_lowest_of_these_kj_per_mol": 329}
{"isomer": "O=C(/C=C(\\O)[N+](=O)[O-])CCF", "enthalpy_above_the_lowest_of_these_kj_per_mol": 376}

C12H18O2

{"isomer": "COc1ccc(OC)c(C(C)(C)C)c1", "enthalpy_above_the_lowest_of_these_kj_per_mol": 47}
{"isomer": "COCC[C@H](CO)c1ccc(C)cc1", "enthalpy_above_the_lowest_of_these_kj_per_mol": 21}
{"isomer": "C=C[C@@H](C[C@@H](C=C)C1CC1)OC(C)=O", "enthalpy_above_the_lowest_of_these_kj_per_mol": 133}
{"isomer": "COc1ccc([C@H](O)CC(C)C)cc1", "enthalpy_above_the_lowest_of_these_kj_per_mol": 4}
{"isomer": "C=C[C@H](OC/C=C/CC(C)=O)C1CC1", "enthalpy_above_the_lowest_of_these_kj_per_mol": 221}
{"isomer": "CC(C)(CCO)c1ccccc1CO", "enthalpy_above_the_lowest_of_these_kj_per_mol": 0}
{"isomer": "C=C[C@H](OC/C=C/[C@@H]1CO1)C1CCC1", "enthalpy_above_the_lowest_of_these_kj_per_mol": 327}
{"isomer": "CCc1cc(C)oc1C[C@H]1CCOC1", "enthalpy_above_the_lowest_of_these_kj_per_mol": 39}

C6H10ClNO

{"isomer": "N=C(CCl)OCC1CC1", "enthalpy_above_the_lowest_of_these_kj_per_mol": 162}
{"isomer": "C=CCC(=O)N(C)CCl", "enthalpy_above_the_lowest_of_these_kj_per_mol": 89}
{"isomer": "CN(C)/C=C/[C@H](Cl)C=O", "enthalpy_above_the_lowest_of_these_kj_per_mol": 166}
{"isomer": "CN1CC[C@H](Cl)CC1=O", "enthalpy_above_the_lowest_of_these_kj_per_mol": 0}